# Bond dissociation enthalpy by substituent, calculated (gas phase, 298.15 K, ±0.02 eV)

| substituent | molecule | product | bond dissociation enthalpy (eV) |
| --- | --- | --- | --- |
| isopropyl | CC(C)c1cc(C(N)=O)ccn1 | CC(C)c1cc(C(N)=O)c[c]n1 + [H] | 4.639 |
| methylthio | CSc1cc(C(N)=O)ccn1 | CSc1cc(C(N)=O)c[c]n1 + [H] | 4.684 |
| mercapto | NC(=O)c1ccnc(S)c1 | NC(=O)c1c[c]nc(S)c1 + [H] | 4.689 |
| ethynyl | C#Cc1cc(C(N)=O)ccn1 | C#Cc1cc(C(N)=O)c[c]n1 + [H] | 4.675 |
| trifluoromethyl | NC(=O)c1ccnc(C(F)(F)F)c1 | NC(=O)c1c[c]nc(C(F)(F)F)c1 + [H] | 4.718 |
| H | NC(=O)c1ccncc1 | NC(=O)c1c[c]ncc1 + [H] | 4.662 |
| tert-butyl | CC(C)(C)c1cc(C(N)=O)ccn1 | CC(C)(C)c1cc(C(N)=O)c[c]n1 + [H] | 4.627 |
| methoxycarbonyl | COC(=O)c1cc(C(N)=O)ccn1 | COC(=O)c1cc(C(N)=O)c[c]n1 + [H] | 4.690 |
| methoxy | COc1cc(C(N)=O)ccn1 | COc1cc(C(N)=O)c[c]n1 + [H] | 4.701 |
| chloro | NC(=O)c1ccnc(Cl)c1 | NC(=O)c1c[c]nc(Cl)c1 + [H] | 4.716 |
| benzyl | NC(=O)c1ccnc(Cc2ccccc2)c1 | NC(=O)c1c[c]nc(Cc2ccccc2)c1 + [H] | 4.668 |
| hydroxy | NC(=O)c1ccnc(O)c1 | NC(=O)c1c[c]nc(O)c1 + [H] | 4.726 |